# Deprotonation enthalpies, calculated (gas phase, 298.15 K, machine-learned potential, ±2 kJ/mol)

## NC(S)C(=O)OCS

ion formed: atom, deprotonation enthalpy (kJ/mol)
- NC(S)C(=O)OC[S-]: S, 1411
- NC([S-])C(=O)OCS: S, 1414
- N[C-](S)C(=O)OCS: C, 1496

## CCCOC(=O)C(N)C(=O)OC

- CCCOC(=O)[C-](N)C(=O)OC: C, 1465
- CCCOC(=O)C([NH-])C(=O)OC: N, 1588

## Nc1ccc(CC(=O)OP(=O)(O)O)cc1

- Nc1ccc(CC(=O)OP(=O)([O-])O)cc1: O, 1342
- Nc1ccc([CH-]C(=O)OP(=O)(O)O)cc1: C, 1380
- [NH-]c1ccc(CC(=O)OP(=O)(O)O)cc1: N, 1463

## CC(C)(C)CNC(=O)C(N)Cl

- CC(C)(C)C[N-]C(=O)C(N)Cl: N, 1456
- CC(C)(C)CNC(=O)[C-](N)Cl: C, 1548

## OCC=NCCc1ccccc1

- [O-]CC=NCCc1ccccc1: O, 1563